## Calculated vibrations (isolated molecules, harmonic)

### N#CCC(=O)/N=C/CCl, C5H5ClN2O

Frequencies (harmonic, cm-1): 22, 45, 75, 95, 138, 198, 302, 349, 378, 440, 483, 618, 689, 768, 816, 931, 958, 972, 1007, 1101, 1191, 1209, 1256, 1281, 1308, 1396, 1455, 1479, 1727, 1786, 2303, 3075, 3085, 3093, 3146, 3173
Zero-point energy: 253.3 kJ/mol
Entropy at 298.15 K (vibrations below 60 cm^-1 counted as 60): 417.0 J/(mol K)
Rotational constants (GHz): 2.520, 0.637, 0.530

### N#CCC(=O)/N=C/O, C4H4N2O2

Frequencies (harmonic, cm-1): 48, 62, 149, 200, 211, 351, 360, 468, 523, 616, 672, 731, 919, 958, 977, 1042, 1144, 1224, 1293, 1316, 1380, 1401, 1458, 1692, 1772, 2304, 3073, 3148, 3165, 3752
Zero-point energy: 217.8 kJ/mol
Entropy at 298.15 K (vibrations below 60 cm^-1 counted as 60): 375.4 J/(mol K)
Rotational constants (GHz): 3.016, 1.442, 1.042

### N#CCC(=O)/N=C/S, C4H4N2OS

Frequencies (harmonic, cm-1): 45, 57, 133, 174, 181, 315, 350, 407, 431, 476, 592, 706, 802, 871, 950, 971, 982, 1027, 1194, 1260, 1315, 1356, 1456, 1622, 1767, 2304, 2696, 3073, 3092, 3147
Zero-point energy: 201.9 kJ/mol
Entropy at 298.15 K (vibrations below 60 cm^-1 counted as 60): 389.9 J/(mol K)
Rotational constants (GHz): 2.682, 0.978, 0.752

### N#CCC(=O)/N=C\S, C4H4N2OS

Frequencies (harmonic, cm-1): 35, 67, 101, 212, 318, 328, 349, 419, 507, 522, 627, 721, 801, 900, 929, 970, 971, 1046, 1163, 1226, 1359, 1384, 1446, 1573, 1749, 2312, 2665, 3072, 3115, 3166
Zero-point energy: 203.7 kJ/mol
Entropy at 298.15 K (vibrations below 60 cm^-1 counted as 60): 381.1 J/(mol K)
Rotational constants (GHz): 5.415, 0.852, 0.740

### N#CC/C=N\C(=O)CB(O)O, C5H7BN2O3

Frequencies (harmonic, cm-1): 14, 26, 49, 85, 134, 150, 210, 273, 336, 348, 401, 417, 477, 498, 558, 602, 632, 724, 764, 806, 817, 892, 905, 966, 995, 1034, 1067, 1112, 1121, 1163, 1235, 1304, 1317, 1383, 1425, 1443, 1453, 1468, 1723, 1736, 2304, 3022, 3064, 3123, 3130, 3138, 3713, 3853
Zero-point energy: 343.4 kJ/mol
Entropy at 298.15 K (vibrations below 60 cm^-1 counted as 60): 448.1 J/(mol K)
Rotational constants (GHz): 2.698, 0.442, 0.419

### N#CC/C=N/C(=O)C[C@@H]1CO1, C7H8N2O2

Frequencies (harmonic, cm-1): 33, 64, 77, 102, 123, 163, 184, 229, 324, 350, 371, 428, 470, 604, 675, 744, 782, 844, 854, 885, 930, 944, 982, 1022, 1035, 1079, 1102, 1163, 1173, 1194, 1242, 1258, 1298, 1354, 1362, 1402, 1442, 1458, 1485, 1533, 1737, 1772, 2311, 3055, 3072, 3094, 3097, 3125, 3130, 3148, 3227
Zero-point energy: 380.0 kJ/mol
Entropy at 298.15 K (vibrations below 60 cm^-1 counted as 60): 440.3 J/(mol K)
Rotational constants (GHz): 2.344, 0.576, 0.548